**Conformers of O=C(O)CCC(=O)O/N=C\CF, computed (isolated molecules, atoms numbered as in the SMILES, hydrogens last, machine-learned potential, ±0.1 kcal/mol)**

| conformer | shape | ΔE (kcal/mol) |
| --- | --- | --- |
| 1 | O1-C2-O3-H13 -1°; O1-C2-C4-C5 16°; C2-C4-C5-C6 69°; C4-C5-C6-O7 6°; C5-C6-O8-N9 -2° | 0.00 |
| 2 | O1-C2-O3-H13 1°; O1-C2-C4-C5 1°; C2-C4-C5-C6 -63°; C4-C5-C6-O7 -38°; C5-C6-O8-N9 175° | 0.39 |
| 3 | O1-C2-O3-H13 1°; O1-C2-C4-C5 -11°; C2-C4-C5-C6 -67°; C4-C5-C6-O7 -18°; C5-C6-O8-N9 175° | 0.50 |
| 4 | O1-C2-O3-H13 0°; O1-C2-C4-C5 -3°; C2-C4-C5-C6 179°; C4-C5-C6-O7 0°; C5-C6-O8-N9 0° | 0.79 |
| 5 | O1-C2-O3-H13 0°; O1-C2-C4-C5 -1°; C2-C4-C5-C6 180°; C4-C5-C6-O7 3°; C5-C6-O8-N9 -179° | 1.26 |